Electron affinities of radicals, calculated (gas phase, 298.15 K, machine-learned potential, ±2 kJ/mol):

| radical | anion | electron affinity (kJ/mol) |
| --- | --- | --- |
| CP(C)[CH]C#N | CP(C)[CH-]C#N | 194.4 |
| COP(=O)(OC)c1cccc([CH]C#N)c1 | COP(=O)(OC)c1cccc([CH-]C#N)c1 | 217.1 |
| [CH2]C(=O)c1ccc(C=O)cn1 | [CH2-]C(=O)c1ccc(C=O)cn1 | 231.2 |
| CP(C)C(OC(F)(F)F)C(C)(C[O])c1ccccn1 | CP(C)C(OC(F)(F)F)C(C)(C[O-])c1ccccn1 | 259.9 |
| CN=C([CH]C(=O)O)CB(O)O | CN=C([CH-]C(=O)O)CB(O)O | 281.6 |
| CN=C(CB([O])O)CC(=O)O | CN=C(CB([O-])O)CC(=O)O | 328.4 |
| CN=C(CB(O)O)CC([O])=O | CN=C(CB(O)O)CC(=O)[O-] | 411.1 |